**Computed electron affinities of radicals (isolated molecules, 298.15 K, ±2 kJ/mol)**

{"radical": "C=C[C](OCC=COC)C(N)=O", "anion": "C=C[C-](OCC=COC)C(N)=O", "electron_affinity_kj_per_mol": 150}
{"radical": "C=CC(OCC=COC)C([NH])=O", "anion": "C=CC(OCC=COC)C([NH-])=O", "electron_affinity_kj_per_mol": 306}